Computed torsional energies (isolated molecules, the rest relaxed at each angle, atoms numbered as in the SMILES, hydrogens last, from a machine-learned potential, ±0.1 kcal/mol)

C/N=C(/C)CO:

N2-C3-C5-O6 angle (degrees): relative energy (kcal/mol)
0: 2.9
30: 1.8
60: 0.8
90: 0.6
120: 0.7
150: 0.5
180: 0.0
210: 0.5
240: 0.7
270: 0.6
300: 0.8
330: 1.8

CC(C)[C@@H]1CC=CC(=O)C1:

C1-C2-C4-C5 angle (degrees): relative energy (kcal/mol)
0: 3.9
30: 2.0
60: 0.1
90: 2.0
120: 6.8
150: 4.1
180: 0.6
210: 0.6
240: 3.6
270: 2.0
300: 0.0
330: 1.0

C#C/C=C/CBr:

C3-C4-C5-Br6 angle (degrees): relative energy (kcal/mol)
0: 1.0
30: 1.8
60: 2.5
90: 0.8
120: 0.0
150: 1.6
180: 3.3
210: 1.6
240: 0.0
270: 0.8
300: 2.5
330: 1.8